## Bonds broken and formed, computed (gas phase, 298.15 K, bond dissociation enthalpies in kcal/mol, from a machine-learned potential, ±0.6 kcal/mol)

CC(=O)c1cccc(NCCl)c1 + Cl -> CCl + O=Cc1cccc(NCCl)c1
Broken: C-C in CC(=O)c1cccc(NCCl)c1 85.3, Cl-H in Cl 103.0
Formed: C-Cl in CCl 83.6, C-H in O=Cc1cccc(NCCl)c1 91.2
ΔH = 188.3 - 174.8 = 13.5 kcal/mol

CC(C)(C)CNc1cccc(C(F)(F)F)c1 + C -> CC + CC(C)CNc1cccc(C(F)(F)F)c1
Broken: C-C in CC(C)(C)CNc1cccc(C(F)(F)F)c1 87.5, C-H in C 104.7
Formed: C-C in CC 90.0, C-H in CC(C)CNc1cccc(C(F)(F)F)c1 97.6
ΔH = 192.2 - 187.6 = 4.6 kcal/mol

CC(C)(C)CNc1cccc(C(N)=O)c1 + N -> CC(C)(C)CNN + NC(=O)c1ccccc1
Broken: N-C in CC(C)(C)CNc1cccc(C(N)=O)c1 100.4, N-H in N 107.2
Formed: N-N in CC(C)(C)CNN 63.0, C-H in NC(=O)c1ccccc1 112.9
ΔH = 207.6 - 175.9 = 31.7 kcal/mol